**Geometry (computed, gas phase, Å, at the energy minimum)**

43
C16H22F2N2O
C -1.707 -1.766 -3.292
C 1.590 1.972 3.923
C 1.155 -0.302 2.949
H 0.320 0.302 2.589
H -0.092 -2.806 -1.118
H -0.357 1.663 -4.057
N 1.119 -1.569 0.844
C -1.803 1.840 -5.473
H 2.434 0.034 1.246
C 0.220 0.453 -0.199
H -0.395 -1.753 3.547
H 2.536 -0.818 5.551
O 0.512 -0.844 5.131
C -0.550 1.043 -1.201
H 2.742 -1.465 2.115
H 0.555 2.131 4.229
F 2.390 2.701 4.748
C -2.682 -0.656 -3.722
H 3.064 0.496 3.682
C 0.595 -1.415 3.836
H 1.597 0.582 6.106
C -1.149 0.253 -2.166
N -1.097 1.092 -4.445
C -0.216 -1.729 -1.151
H -2.702 1.447 -3.103
H -2.524 1.192 -5.968
C 2.002 0.528 3.933
H -0.677 2.119 -1.206
C 1.949 -0.807 1.753
C 1.724 -0.130 5.294
C 0.392 -0.936 -0.164
C -1.976 0.661 -3.355
H -2.938 -0.702 -4.779
H -1.095 2.182 -6.225
H -2.214 -2.690 -3.017
H -1.005 -1.995 -4.095
H -3.604 -0.737 -3.144
H 0.680 1.083 0.548
H -2.348 2.709 -5.081
H 1.507 -2.450 0.558
C -0.974 -1.131 -2.138
F 1.742 2.493 2.671
H 1.279 -2.275 3.844
SMILES: CN[C@H]1CCc2cc(NC[C@H]3COC[C@@H]3C(F)F)ccc21